# Bonds broken and formed (calculated, gas phase, 298.15 K, bond dissociation enthalpies in kJ/mol, from a machine-learned potential, ±2 kJ/mol)

O=C(O)C=Cc1ccncc1 + hydrogen peroxide (OO) → O=C(O)O + OC=Cc1ccncc1; broken C-C in O=C(O)C=Cc1ccncc1 438.8, O-O in hydrogen peroxide (OO) 209.5; formed C-O in O=C(O)O 465.2, C-O in OC=Cc1ccncc1 458.1; ΔH 648.3 - 923.3 = -275.0 kJ/mol

CCCC(=O)C(=O)COc1ccccc1 + water (O) → OCOc1ccccc1 + CCCC(=O)C=O; broken C-C in CCCC(=O)C(=O)COc1ccccc1 327.6, O-H in water (O) 496.4; formed C-O in OCOc1ccccc1 410.2, C-H in CCCC(=O)C=O 369.9; ΔH 824.0 - 780.1 = 43.9 kJ/mol

CC(=O)C=C(O)c1ccncc1 + hydrogen chloride (Cl) → acetyl chloride (CC(=O)Cl) + C=C(O)c1ccncc1; broken C-C in CC(=O)C=C(O)c1ccncc1 456.2, Cl-H in hydrogen chloride (Cl) 431.1; formed C-Cl in acetyl chloride (CC(=O)Cl) 352.4, C-H in C=C(O)c1ccncc1 475.9; ΔH 887.3 - 828.3 = 59.0 kJ/mol

O=[N+]([O-])c1ccc(CC(=S)CCl)cc1 + chloromethane (CCl) → methane (C) + O=[N+]([O-])c1ccc(C(Cl)C(=S)CCl)cc1; broken H-C in O=[N+]([O-])c1ccc(CC(=S)CCl)cc1 332.6, C-Cl in chloromethane (CCl) 349.7; formed H-C in methane (C) 438.0, C-Cl in O=[N+]([O-])c1ccc(C(Cl)C(=S)CCl)cc1 247.7; ΔH 682.3 - 685.7 = -3.4 kJ/mol

C#CC1CC(=O)N(C(=O)O)C1 + hydrogen sulfide (S) → mercaptoacetylene (C#CS) + O=C(O)N1CCCC1=O; broken C-C in C#CC1CC(=O)N(C(=O)O)C1 508.6, S-H in hydrogen sulfide (S) 380.5; formed C-S in mercaptoacetylene (C#CS) 449.8, C-H in O=C(O)N1CCCC1=O 411.2; ΔH 889.1 - 861.0 = 28.1 kJ/mol

CN(C)C(=O)Cc1ccccc1 + bromine (BrBr) → bromobenzene (Brc1ccccc1) + CN(C)C(=O)CBr; broken C-C in CN(C)C(=O)Cc1ccccc1 417.9, Br-Br in bromine (BrBr) 192.5; formed C-Br in bromobenzene (Brc1ccccc1) 343.3, C-Br in CN(C)C(=O)CBr 274.1; ΔH 610.4 - 617.4 = -7.0 kJ/mol